# Reaction energies (calculated, isolated molecules, 298.15 K, ±0.04 eV)

reaction	type	reaction enthalpy (eV)	Gibbs energy of reaction (eV)
C#CCC(C=COc1ccccc1)OC=C + [H][H] ⇌ C#CCC(CCOc1ccccc1)OC=C	hydrogenation of the C=C bond	-1.140	-0.752
C#CCC(C=COc1ccccc1)OC=C + [H][H] ⇌ C#CCC(C=COc1ccccc1)OCC	hydrogenation of the C=C bond	-1.125	-0.770
C#CCC(C=COc1ccccc1)OC=C + Cl ⇌ C#CCC(OC=C)C(Cl)COc1ccccc1	addition of hydrogen chloride to the C=C bond	-0.507	-0.014
C#CCC(C=COc1ccccc1)OC=C + O[N+](=O)[O-] ⇌ C#CCC(C=COc1cccc([N+](=O)[O-])c1)OC=C + O	nitration of the aromatic ring with nitric acid	-1.269	-1.215